# Conformers (calculated, gas phase, atoms numbered as in the SMILES, hydrogens last, from a machine-learned potential, ±0.1 kcal/mol)

## COC(=O)[C@@H]1CCC(=O)[C@H](SC)C1

conformer: shape | energy above the lowest (kcal/mol)
- 1: C1-O2-C3-O4 5°; O2-C3-C5-C6 172°; C8-C10-S11-C12 59° | 0.00
- 2: C1-O2-C3-O4 -3°; O2-C3-C5-C6 -9°; C8-C10-S11-C12 61° | 1.23
- 3: C1-O2-C3-O4 1°; O2-C3-C5-C6 -164°; C8-C10-S11-C12 65° | 2.29
- 4: C1-O2-C3-O4 -1°; O2-C3-C5-C6 -78°; C8-C10-S11-C12 -66° | 2.63
- 5: C1-O2-C3-O4 0°; O2-C3-C5-C6 69°; C8-C10-S11-C12 65° | 2.89

## C#CC/C=C/C=C/C=C/c1ccccc1

- 1: C2-C3-C4-C5 0°; C4-C5-C6-C7 180°; C6-C7-C8-C9 180°; C8-C9-C10-C11 -6° | 0.00
- 2: C2-C3-C4-C5 124°; C4-C5-C6-C7 -180°; C6-C7-C8-C9 180°; C8-C9-C10-C11 -1° | 0.58
- 3: C2-C3-C4-C5 0°; C4-C5-C6-C7 180°; C6-C7-C8-C9 27°; C8-C9-C10-C11 13° | 3.30
- 4: C2-C3-C4-C5 124°; C4-C5-C6-C7 -28°; C6-C7-C8-C9 180°; C8-C9-C10-C11 -179° | 3.70